## Computed electron affinities of radicals (isolated molecules, 298.15 K, machine-learned potential, ±0.5 kcal/mol)

| radical | anion | electron affinity (kcal/mol) |
| --- | --- | --- |
| CC(C)(C)C1=CC=N[N]1 | CC(C)(C)c1ccn[n-]1 | 65.8 |